## Proton affinities (computed, isolated molecules, 298.15 K, from a machine-learned potential, ±1.8 kJ/mol)

### C=CC=CP

| ion formed | atom | proton affinity (kJ/mol) |
| --- | --- | --- |
| C=CC=C[PH3+] | P | 868.5 |

### OCCC1CCO1

| ion formed | atom | proton affinity (kJ/mol) |
| --- | --- | --- |
| OCCC1CC[OH+]1 | O | 889.6 |